## Computed deprotonation enthalpies (gas phase, 298.15 K, machine-learned potential, ±2 kJ/mol)

### CN(C)C(CBr)CCS(C)(=O)=O

ion formed                    atom  deprotonation enthalpy (kJ/mol)
CN(C)C(CBr)C[CH-]S(C)(=O)=O   C     1515.2
[CH2-]S(=O)(=O)CCC(CBr)N(C)C  C     1519.3

### C=C(C)O

ion formed  atom  deprotonation enthalpy (kJ/mol)
C=C(C)[O-]  O     1499.0

### CC(=O)ON1CCC(C(C)C)C1

ion formed                  atom  deprotonation enthalpy (kJ/mol)
[CH2-]C(=O)ON1CCC(C(C)C)C1  C     1550.0